**Computed conformers (gas phase, atoms numbered as in the SMILES, hydrogens last, from a machine-learned potential, ±0.1 kcal/mol)**

COCCC[C@@H](Br)SC:

conformer	shape	ΔE (kcal/mol)
1	C1-O2-C3-C4 -180°; O2-C3-C4-C5 -62°; C3-C4-C5-C6 175°; C4-C5-C6-Br7 63°; C5-C6-S8-C9 173°	0.00
2	C1-O2-C3-C4 179°; O2-C3-C4-C5 -60°; C3-C4-C5-C6 -177°; C4-C5-C6-Br7 -68°; C5-C6-S8-C9 169°	0.46
3	C1-O2-C3-C4 -80°; O2-C3-C4-C5 -70°; C3-C4-C5-C6 65°; C4-C5-C6-Br7 62°; C5-C6-S8-C9 173°	0.67
4	C1-O2-C3-C4 -179°; O2-C3-C4-C5 -61°; C3-C4-C5-C6 179°; C4-C5-C6-Br7 65°; C5-C6-S8-C9 -57°	0.70
5	C1-O2-C3-C4 -180°; O2-C3-C4-C5 62°; C3-C4-C5-C6 -177°; C4-C5-C6-Br7 176°; C5-C6-S8-C9 -54°	0.70

COc1cccnc1CO:

conformer	shape	ΔE (kcal/mol)
1	C1-O2-C3-C4 -1°; N7-C8-C9-O10 1°; C8-C9-O10-H19 -1°; hydrogen bond O10-H···N7 1.98 Å	0.00
2	C1-O2-C3-C4 2°; N7-C8-C9-O10 122°; C8-C9-O10-H19 63°	2.62
3	C1-O2-C3-C4 -2°; N7-C8-C9-O10 104°; C8-C9-O10-H19 173°	5.35

C[C@@H](c1nccc(F)n1)c1ncncc1O:

conformer	shape	ΔE (kcal/mol)
1	C1-C2-C3-N4 -163°; C1-C2-C10-N11 -20°; C14-C15-O16-H25 -148°; hydrogen bond O16-H···N4 1.83 Å	0.00
2	C1-C2-C3-N4 67°; C1-C2-C10-N11 117°; C14-C15-O16-H25 153°; hydrogen bond O16-H···N4 1.77 Å	0.22
3	C1-C2-C3-N4 -115°; C1-C2-C10-N11 118°; C14-C15-O16-H25 154°; hydrogen bond O16-H···N9 1.82 Å	1.13
4	C1-C2-C3-N4 89°; C1-C2-C10-N11 -2°; C14-C15-O16-H25 -1°	4.99
5	C1-C2-C3-N4 170°; C1-C2-C10-N11 102°; C14-C15-O16-H25 1°	5.59

C=C[C@@H](C#N)OC(=O)CS(C)(=O)=O:

conformer	shape	ΔE (kcal/mol)
1	C1-C2-C3-C4 3°; C2-C3-O6-C7 159°; C3-O6-C7-O8 4°; O6-C7-C9-S10 106°; C7-C9-S10-C11 73°	0.00
2	C1-C2-C3-C4 124°; C2-C3-O6-C7 84°; C3-O6-C7-O8 7°; O6-C7-C9-S10 101°; C7-C9-S10-C11 71°	0.66
3	C1-C2-C3-C4 123°; C2-C3-O6-C7 164°; C3-O6-C7-O8 2°; O6-C7-C9-S10 109°; C7-C9-S10-C11 72°	0.84
4	C1-C2-C3-C4 2°; C2-C3-O6-C7 166°; C3-O6-C7-O8 -3°; O6-C7-C9-S10 -96°; C7-C9-S10-C11 -64°	1.14
5	C1-C2-C3-C4 128°; C2-C3-O6-C7 87°; C3-O6-C7-O8 0°; O6-C7-C9-S10 -111°; C7-C9-S10-C11 -71°	1.42